Fish of single atoms of C, H, N and O, C6H4N2O3, calculated:

Start (Å):
C 3.21 -0.02 -0.02
H 2.18 0.47 0.08
N 1.16 1.03 0.03
O 0.14 1.56 0.01
O -0.80 0.98 -0.06
H -1.53 0.17 -0.03
C -2.46 -0.52 0.15
H -3.28 -1.14 -0.07
C -3.25 0.01 0.06
C -3.21 1.10 0.05
O -2.46 0.43 -0.02
H -0.67 -1.06 0.11
C 0.31 -1.56 -0.05
C 1.19 -1.04 0.04
N 2.17 -0.67 -0.04

Relaxed: C3H2O, C3HN and HNO2
Energy released: 73.0 eV, ±2%